Bonds broken and formed, computed (isolated molecules, 298.15 K, bond dissociation enthalpies in kJ/mol, ±2 kJ/mol)

[N-]=[N+]=Cc1ccc(CO)cc1 + S → [N-]=[N+]=Cc1ccc(S)cc1 + CO: ΔH 28.3 kJ/mol
  broken: C-C in [N-]=[N+]=Cc1ccc(CO)cc1 417.6, S-H in S 380.5
  formed: C-S in [N-]=[N+]=Cc1ccc(S)cc1 368.2, C-H in CO 401.6